Proton affinities (computed, gas phase, 298.15 K, machine-learned potential, ±0.02 eV)

**COC(=O)CC#CCN**

| ion formed | atom | proton affinity (eV) |
| --- | --- | --- |
| COC(=O)CC#CC[NH3+] | N | 9.680 |

**COC(=O)CC#CCO**

| ion formed | atom | proton affinity (eV) |
| --- | --- | --- |
| COC(=[OH+])CC#CCO | O | 8.866 |
| C[OH+]C(=O)CC#CCO | O | 8.131 |